## Calculated reaction thermochemistry (isolated molecules, 298.15 K, from a machine-learned potential, ±0.03 eV)

reaction	type	reaction enthalpy (eV)	Gibbs energy of reaction (eV)	log10 K
CCC1CCCC1C#N + water (O) -> CCC1CCCC1C(N)=O	addition of water to the C≡N bond	-0.720	-0.247	4.2
CCC1CCCC1C#N + chlorine (ClCl) -> CCC1CC(Cl)CC1C#N + hydrogen chloride (Cl)	chlorination of a saturated carbon	-1.318	-1.257	21.2
CCC1CCCC1C#N + methane (C) -> hydrogen cyanide (C#N) + CCC1CCCC1C	exchange of groups with methane	0.457	0.446	-7.5
CCC1CCCC1C#N + chlorine (ClCl) -> CCC1CCC(Cl)C1C#N + hydrogen chloride (Cl)	chlorination of a saturated carbon	-1.276	-1.217	20.6
CC=CC(O)C(C)(C)C + hydrogen chloride (Cl) -> CCC(Cl)C(O)C(C)(C)C	addition of hydrogen chloride to the C=C bond	-0.570	-0.063	1.1
CC=CC(O)C(C)(C)C + hydrogen ([H][H]) -> CCCC(O)C(C)(C)C	hydrogenation of the C=C bond	-1.164	-0.779	13.2
CC=CC(O)C(C)(C)C + chlorine (ClCl) -> CC=CC(O)C(C)(C)CCl + hydrogen chloride (Cl)	chlorination of a saturated carbon	-1.271	-1.240	21.0
CC=CC(O)C(C)(C)C + water (O) -> CC(O)CC(O)C(C)(C)C	addition of water to the C=C bond	-0.498	0.029	-0.5